# Conformers, calculated (isolated molecules, atoms numbered as in the SMILES, hydrogens last, machine-learned potential, ±0.4 kJ/mol)

## C=C[C@]1(OCC)CCSC[C@H](OC(F)(F)F)C1

conformer: shape | energy above the lowest (kJ/mol)
- 1: C1-C2-C3-O4 -132°; C2-C3-O4-C5 58°; C3-O4-C5-C6 177°; C10-C11-O12-C13 98°; C11-O12-C13-F14 63° | 0.0
- 2: C1-C2-C3-O4 -131°; C2-C3-O4-C5 64°; C3-O4-C5-C6 -165°; C10-C11-O12-C13 104°; C11-O12-C13-F14 64° | 4.5
- 3: C1-C2-C3-O4 -16°; C2-C3-O4-C5 -72°; C3-O4-C5-C6 165°; C10-C11-O12-C13 131°; C11-O12-C13-F14 -180° | 4.6
- 4: C1-C2-C3-O4 134°; C2-C3-O4-C5 -62°; C3-O4-C5-C6 177°; C10-C11-O12-C13 101°; C11-O12-C13-F14 -178° | 8.2
- 5: C1-C2-C3-O4 -131°; C2-C3-O4-C5 65°; C3-O4-C5-C6 -167°; C10-C11-O12-C13 102°; C11-O12-C13-F14 -178° | 8.3

## C=C[C@]1(OCC)CCSC[C@@H](OC(F)(F)F)C1

- 1: C1-C2-C3-O4 -135°; C2-C3-O4-C5 56°; C3-O4-C5-C6 172°; C10-C11-O12-C13 -127°; C11-O12-C13-F14 62° | 0.0
- 2: C1-C2-C3-O4 120°; C2-C3-O4-C5 -68°; C3-O4-C5-C6 169°; C10-C11-O12-C13 -129°; C11-O12-C13-F14 61° | 1.8
- 3: C1-C2-C3-O4 19°; C2-C3-O4-C5 67°; C3-O4-C5-C6 -163°; C10-C11-O12-C13 -114°; C11-O12-C13-F14 -61° | 7.9
- 4: C1-C2-C3-O4 -24°; C2-C3-O4-C5 -70°; C3-O4-C5-C6 166°; C10-C11-O12-C13 -131°; C11-O12-C13-F14 -61° | 8.0
- 5: C1-C2-C3-O4 -109°; C2-C3-O4-C5 66°; C3-O4-C5-C6 -165°; C10-C11-O12-C13 -67°; C11-O12-C13-F14 -160° | 10.0

## C=C[C@]1(OCCO)CC[C@H]2C[C@H](NC)C[C@H]21

- 1: C1-C2-C3-O4 -135°; C2-C3-O4-C5 65°; C3-O4-C5-C6 -174°; O4-C5-C6-O7 60°; C5-C6-O7-H24 -50° | 0.0
- 2: C1-C2-C3-O4 -13°; C2-C3-O4-C5 -76°; C3-O4-C5-C6 169°; O4-C5-C6-O7 59°; C5-C6-O7-H24 -52° | 4.2
- 3: C1-C2-C3-O4 -102°; C2-C3-O4-C5 -48°; C3-O4-C5-C6 -174°; O4-C5-C6-O7 -58°; C5-C6-O7-H24 47°; hydrogen bond O7-H···O4 2.24 Å | 8.1
- 4: C1-C2-C3-O4 -12°; C2-C3-O4-C5 -75°; C3-O4-C5-C6 162°; O4-C5-C6-O7 178°; C5-C6-O7-H24 -70° | 8.2
- 5: C1-C2-C3-O4 110°; C2-C3-O4-C5 60°; C3-O4-C5-C6 175°; O4-C5-C6-O7 60°; C5-C6-O7-H24 -48° | 8.8

## C=C[C@]1(OCCO)CC[C@H]2C[C@@H](NC)C[C@@H]21

- 1: C1-C2-C3-O4 9°; C2-C3-O4-C5 76°; C3-O4-C5-C6 -170°; O4-C5-C6-O7 59°; C5-C6-O7-H24 -55° | 0.0
- 2: C1-C2-C3-O4 141°; C2-C3-O4-C5 -62°; C3-O4-C5-C6 -171°; O4-C5-C6-O7 60°; C5-C6-O7-H24 -51° | 0.1
- 3: C1-C2-C3-O4 13°; C2-C3-O4-C5 77°; C3-O4-C5-C6 -174°; O4-C5-C6-O7 -59°; C5-C6-O7-H24 49° | 1.3
- 4: C1-C2-C3-O4 14°; C2-C3-O4-C5 75°; C3-O4-C5-C6 -177°; O4-C5-C6-O7 -60°; C5-C6-O7-H24 50° | 4.5
- 5: C1-C2-C3-O4 -24°; C2-C3-O4-C5 -66°; C3-O4-C5-C6 -163°; O4-C5-C6-O7 60°; C5-C6-O7-H24 -51° | 5.3

## C=C[C@]1(OCCO)CC[C@@H]2C[C@H](NC)C[C@@H]21

- 1: C1-C2-C3-O4 -14°; C2-C3-O4-C5 -75°; C3-O4-C5-C6 169°; O4-C5-C6-O7 59°; C5-C6-O7-H24 -50° | 0.0
- 2: C1-C2-C3-O4 105°; C2-C3-O4-C5 49°; C3-O4-C5-C6 179°; O4-C5-C6-O7 60°; C5-C6-O7-H24 -48° | 10.7
- 3: C1-C2-C3-O4 -14°; C2-C3-O4-C5 -75°; C3-O4-C5-C6 164°; O4-C5-C6-O7 177°; C5-C6-O7-H24 -180° | 11.1
- 4: C1-C2-C3-O4 126°; C2-C3-O4-C5 -70°; C3-O4-C5-C6 162°; O4-C5-C6-O7 178°; C5-C6-O7-H24 -68° | 12.1
- 5: C1-C2-C3-O4 10°; C2-C3-O4-C5 75°; C3-O4-C5-C6 -172°; O4-C5-C6-O7 59°; C5-C6-O7-H24 -55° | 12.8

## C=C[C@]1(OCF)CO[C@H]2SCC[C@](N)(/C=C\C=N/O)[C@@]21C(C)(C)C

- 1: C1-C2-C3-O4 130°; C2-C3-O4-C5 -58°; C3-O4-C5-F6 -75°; C12-C13-N14-H37 67°; C12-C13-C15-C16 61° | 0.0
- 2: C1-C2-C3-O4 137°; C2-C3-O4-C5 -55°; C3-O4-C5-F6 -73°; C12-C13-N14-H37 -60°; C12-C13-C15-C16 -3° | 12.7
- 3: C1-C2-C3-O4 140°; C2-C3-O4-C5 -58°; C3-O4-C5-F6 -78°; C12-C13-N14-H37 -177°; C12-C13-C15-C16 2° | 15.3
- 4: C1-C2-C3-O4 140°; C2-C3-O4-C5 -56°; C3-O4-C5-F6 -76°; C12-C13-N14-H37 -177°; C12-C13-C15-C16 -12° | 17.8
- 5: C1-C2-C3-O4 137°; C2-C3-O4-C5 -56°; C3-O4-C5-F6 93°; C12-C13-N14-H37 66°; C12-C13-C15-C16 -5° | 23.2